Tautomeric equilibria, calculated (isolated molecules, 298.15 K, ±0.5 kcal/mol)

tautomer A,tautomer B,ΔH (A to B) (kcal/mol),ΔG (A to B) (kcal/mol)
c1ccc(Cc2cnc[nH]2)cc1,c1ccc(Cc2c[nH]cn2)cc1,0.1,0.2
c1coc(-c2cnc[nH]2)c1,c1coc(-c2c[nH]cn2)c1,-0.7,-0.7
c1csc(-c2cnc[nH]2)c1,c1csc(-c2c[nH]cn2)c1,-1.4,-1.4
c1ncc(C2CCC2)[nH]1,c1nc(C2CCC2)c[nH]1,0.0,0.0
c1ncc(C2CO2)[nH]1,c1nc(C2CO2)c[nH]1,-0.3,-0.4
C#Cc1ccc(C(N)=O)[nH]1,C#CC1=NC(C(=N)O)C=C1,33.1,33.6
C#Cc1ccc(C(N)=O)[nH]1,C#CC1=NC(=C(N)O)C=C1,19.8,20.1
C#Cc1ccc(C(N)=O)[nH]1,C#Cc1ccc(C(=N)O)[nH]1,12.8,13.4
C#Cc1ccc(C(N)=O)[nH]1,C#CC1=NC(C(N)=O)C=C1,19.3,19.6
C#Cc1ccc(C=O)[nH]1,C#CC1=NC(C=O)C=C1,24.8,24.3
C#Cc1ccc(C=O)[nH]1,C#CC1=NC(=CO)C=C1,16.0,16.2
C#Cc1ccc(NC(C)=O)[nH]1,C#CC1=CCC(=NC(C)=O)N1,11.6,11.9
C#Cc1ccc(NC(C)=O)[nH]1,C#Cc1ccc(NC(=C)O)[nH]1,26.6,26.8
C#Cc1ccc(NC(C)=O)[nH]1,C#CC1=CCC(=NC(=C)O)N1,33.6,34.1
C#Cc1ccc(NC(C)=O)[nH]1,C#CC1=CCC(NC(=C)O)=N1,30.5,31.3
C#Cc1ccc(O)[nH]1,C#CC1=CCC(=O)N1,-6.3,-6.3
C#Cc1ccc(O)[nH]1,C#CC1=CCC(O)=N1,5.1,5.5
C=Cc1ccc(C(=O)OC)[nH]1,CC=C1C=CC(C(=O)OC)=N1,14.4,14.3
C=Cc1ccc(C(=O)OC)[nH]1,C=CC1=NC(C(=O)OC)C=C1,22.3,22.3
C=Cc1ccc(C(=O)OC)[nH]1,C=CC1=NC(=C(O)OC)C=C1,25.6,26.0
C=Cc1ccc(C(C)=O)[nH]1,C=CC1=NC(C(=C)O)C=C1,32.3,33.3
C=Cc1ccc(C(C)=O)[nH]1,C=CC1=NC(C(C)=O)=CC1,18.6,18.8
C=Cc1ccc(C(C)=O)[nH]1,C=CC1=NC(C(C)=O)C=C1,21.1,21.5
C=Cc1ccc(C(C)=O)[nH]1,CC=C1C=CC(C(C)=O)=N1,12.9,12.8
C=Cc1ccc(C2CC2)[nH]1,CC=C1C=CC(C2CC2)=N1,4.9,4.9